Calculated bond dissociation enthalpy by substituent (isolated molecules, 298.15 K, from a machine-learned potential, ±1.9 kJ/mol)

substituent,molecule,product,bond dissociation enthalpy (kJ/mol)
tert-butyl,CC(C)CC(C)(C)C,[CH2]C(C)CC(C)(C)C + [H],422.9
hydroxy,CC(C)CO,[CH2]C(C)CO + [H],424.8
dimethylamino,CC(C)CN(C)C,[CH2]C(C)CN(C)C + [H],425.1
fluoro,CC(C)CF,[CH2]C(C)CF + [H],425.5
methoxy,COCC(C)C,[CH2]C(C)COC + [H],425.7
H,CC(C)C,[CH2]C(C)C + [H],425.8
cyclopropyl,CC(C)CC1CC1,[CH2]C(C)CC1CC1 + [H],426.0
methylthio,CSCC(C)C,[CH2]C(C)CSC + [H],426.1
bromo,CC(C)CBr,[CH2]C(C)CBr + [H],426.1
carbamoyl,CC(C)CC(N)=O,[CH2]C(C)CC(N)=O + [H],426.5
carboxy,CC(C)CC(=O)O,[CH2]C(C)CC(=O)O + [H],427.0
methylsulfonyl,CC(C)CS(C)(=O)=O,[CH2]C(C)CS(C)(=O)=O + [H],427.1

substituent,molecule,product,bond dissociation enthalpy (kJ/mol)
dimethylamino,CN(C)C(O)NC(=O)c1ccccc1,CN(C)C(O)NC(=O)c1c[c]ccc1 + [H],472.1
hydroxymethyl,O=C(NC(O)CO)c1ccccc1,O=C(NC(O)CO)c1c[c]ccc1 + [H],472.4
acetyl,CC(=O)C(O)NC(=O)c1ccccc1,CC(=O)C(O)NC(=O)c1c[c]ccc1 + [H],472.4
vinyl,C=CC(O)NC(=O)c1ccccc1,C=CC(O)NC(=O)c1c[c]ccc1 + [H],472.6
formyl,O=CC(O)NC(=O)c1ccccc1,O=CC(O)NC(=O)c1c[c]ccc1 + [H],472.6
methoxy,COC(O)NC(=O)c1ccccc1,COC(O)NC(=O)c1c[c]ccc1 + [H],472.7
carbamoyl,NC(=O)C(O)NC(=O)c1ccccc1,NC(=O)C(O)NC(=O)c1c[c]ccc1 + [H],472.8
methylsulfonyl,CS(=O)(=O)C(O)NC(=O)c1ccccc1,CS(=O)(=O)C(O)NC(=O)c1c[c]ccc1 + [H],473.0
mercapto,O=C(NC(O)S)c1ccccc1,O=C(NC(O)S)c1c[c]ccc1 + [H],473.0
chloro,O=C(NC(O)Cl)c1ccccc1,O=C(NC(O)Cl)c1c[c]ccc1 + [H],473.5
nitro,O=C(NC(O)[N+](=O)[O-])c1ccccc1,O=C(NC(O)[N+](=O)[O-])c1c[c]ccc1 + [H],473.9
fluoro,O=C(NC(O)F)c1ccccc1,O=C(NC(O)F)c1c[c]ccc1 + [H],474.1

substituent,molecule,product,bond dissociation enthalpy (kJ/mol)
allyl,C=CCC(O)(CC(N)=O)OC,C=CCC([O])(O)CC(N)=O + [CH3],358.0
aminomethyl,COC(O)(CN)CC(N)=O,[CH3] + NCC([O])(O)CC(N)=O,358.3
cyclopropyl,COC(O)(CC(N)=O)C1CC1,[CH3] + NC(=O)CC([O])(O)C1CC1,361.9
H,COC(O)CC(N)=O,[CH3] + NC(=O)CC([O])O,362.5
chloromethyl,COC(O)(CCl)CC(N)=O,[CH3] + NC(=O)CC([O])(O)CCl,366.8
trifluoromethoxy,COC(O)(CC(N)=O)OC(F)(F)F,[CH3] + NC(=O)CC([O])(O)OC(F)(F)F,382.5